## Computed deprotonation enthalpies of NC(=O)C1CCCC(Cc2ccccc2)N1 (isolated molecules, 298.15 K, ±0.03 eV)

ion formed,atom,deprotonation enthalpy (eV)
[NH-]C(=O)C1CCCC(Cc2ccccc2)N1,N,15.496
NC(=O)C1CCCC(Cc2ccccc2)[N-]1,N,16.090
NC(=O)[C-]1CCCC(Cc2ccccc2)N1,C,16.226